**Computed bond dissociation enthalpy by substituent (gas phase, 298.15 K, ±2 kJ/mol)**

| substituent | molecule | product | bond dissociation enthalpy (kJ/mol) |
| --- | --- | --- | --- |
| bromo | O=C(NCCO)OCBr | O=C(N[CH]CO)OCBr + [H] | 395 |
| isopropyl | CC(C)COC(=O)NCCO | CC(C)COC(=O)N[CH]CO + [H] | 394 |
| cyclopropyl | O=C(NCCO)OCC1CC1 | O=C(N[CH]CO)OCC1CC1 + [H] | 394 |
| carboxy | O=C(O)COC(=O)NCCO | O=C(O)COC(=O)N[CH]CO + [H] | 402 |
| methylthio | CSCOC(=O)NCCO | CSCOC(=O)N[CH]CO + [H] | 396 |

| substituent | molecule | product | bond dissociation enthalpy (kJ/mol) |
| --- | --- | --- | --- |
| amino | CC(C)(C)c1ccc2c(N)c[nH]c2c1 | CC(C)(C)c1[c]cc2c(N)c[nH]c2c1 + [H] | 468 |
| cyano | CC(C)(C)c1ccc2c(C#N)c[nH]c2c1 | CC(C)(C)c1[c]cc2c(C#N)c[nH]c2c1 + [H] | 468 |
| methylsulfonyl | CC(C)(C)c1ccc2c(S(C)(=O)=O)c[nH]c2c1 | CC(C)(C)c1[c]cc2c(S(C)(=O)=O)c[nH]c2c1 + [H] | 468 |
| cyclopropyl | CC(C)(C)c1ccc2c(C3CC3)c[nH]c2c1 | CC(C)(C)c1[c]cc2c(C3CC3)c[nH]c2c1 + [H] | 467 |
| tert-butyl | CC(C)(C)c1ccc2c(C(C)(C)C)c[nH]c2c1 | CC(C)(C)c1[c]cc2c(C(C)(C)C)c[nH]c2c1 + [H] | 467 |

| substituent | molecule | product | bond dissociation enthalpy (kJ/mol) |
| --- | --- | --- | --- |
| acetyl | CC(=O)C1CCOC1 | CC(=O)C1[CH]OCC1 + [H] | 386 |
| amino | NC1CCOC1 | NC1[CH]OCC1 + [H] | 391 |
| ethyl | CCC1CCOC1 | CCC1[CH]OCC1 + [H] | 390 |
| cyclopropyl | C1CC(C2CC2)CO1 | [CH]1OCCC1C1CC1 + [H] | 390 |
| formyl | O=CC1CCOC1 | O=CC1[CH]OCC1 + [H] | 387 |